## Tautomers, computed (gas phase, 298.15 K, ±0.4 kcal/mol)

tautomer A: tautomer B, ΔH (A to B) (kcal/mol), ΔG (A to B) (kcal/mol)
C[Si](C)(C)N=C(O)NCl: C[Si](C)(C)NC(=O)NCl, -19.9, -19.6
C[Si](C)(C)NC(O)=NCl: C[Si](C)(C)NC(=O)NCl, -6.9, -7.1
C[Si](C)(C)N=C(O)N[SiH3]: C[Si](C)(C)NC(=O)N[SiH3], -16.4, -16.7
C[Si](C)(C)NC(O)=N[SiH3]: C[Si](C)(C)NC(=O)N[SiH3], -15.2, -15.0